# Reaction enthalpies from bond strengths, calculated (isolated molecules, 298.15 K, bond dissociation enthalpies in kcal/mol, from a machine-learned potential, ±0.6 kcal/mol)

C#Cc1ccc2ccc(OC(C)=O)nc2c1 + C (methane) → C#Cc1ccc2ccc(OC)nc2c1 + CC=O (acetaldehyde)
Broken: O-C in C#Cc1ccc2ccc(OC(C)=O)nc2c1 80.7, C-H in C (methane) 104.7
Formed: O-C in C#Cc1ccc2ccc(OC)nc2c1 75.2, C-H in CC=O (acetaldehyde) 89.1
ΔH = 185.4 - 164.3 = 21.1 kcal/mol